# Calculated tautomeric equilibria (isolated molecules, 298.15 K, ±1.9 kJ/mol)

| tautomer A | tautomer B | ΔH (A to B) (kJ/mol) | ΔG (A to B) (kJ/mol) |
| --- | --- | --- | --- |
| CSCC=CCC=O | CSCC=CC=CO | 17.4 | 17.5 |
| CSCC=CCOC(C)=O | C=C(O)OCC=CCSC | 109.3 | 110.7 |
| CSCC=CC[N+](=O)[O-] | CSCC=CC=[N+]([O-])O | 25.7 | 26.1 |
| N#CCC=CC[N+](=O)[O-] | N#CCC=CC=[N+]([O-])O | 22.3 | 24.3 |
| NC(=O)CC=CCBr | N=C(O)CC=CCBr | 49.2 | 50.6 |
| NC(=O)CC=CCBr | NC(O)=CC=CCBr | 75.4 | 75.1 |
| NC(=O)CC=CCC(N)=O | NC(O)=CC=CC=C(N)O | 160.6 | 162.3 |
| NC(=O)CC=CCC(N)=O | N=C(O)CC=CC=C(N)O | 133.0 | 132.1 |
| NC(=O)CC=CCC(N)=O | N=C(O)CC=CCC(N)=O | 54.6 | 58.4 |
| NC(=O)CC=CCC(N)=O | N=C(O)CC=CCC(=N)O | 107.4 | 111.3 |
| NC(=O)CC=CCCO | NC(O)=CC=CCCO | 83.0 | 83.6 |
| NC(=O)CC=CCCO | N=C(O)CC=CCCO | 51.6 | 51.2 |
| NC(=O)CC=CC[N+](=O)[O-] | NC(=O)CC=CC=[N+]([O-])O | 33.1 | 30.8 |
| NC(=O)CC=CC[N+](=O)[O-] | NC(O)=CC=CC=[N+]([O-])O | 96.2 | 96.6 |
| NC(=O)CC=CC[N+](=O)[O-] | N=C(O)CC=CC[N+](=O)[O-] | 54.1 | 53.4 |
| NC(=O)CC=CC[N+](=O)[O-] | NC(O)=CC=CC[N+](=O)[O-] | 77.3 | 76.0 |
| NCCC=CCC=O | NCCC=CC=CO | 18.7 | 16.4 |
| O=C(CC=CCCl)OO | OOC(O)=CC=CCCl | 87.3 | 85.0 |
| O=C(CC=CC[N+](=O)[O-])OO | O=C(CC=CC=[N+]([O-])O)OO | 25.3 | 26.1 |
| O=C(CC=CC[N+](=O)[O-])OO | [O-][N+](O)=CC=CC=C(O)OO | 106.5 | 104.7 |
| O=C(CC=CC[N+](=O)[O-])OO | O=[N+]([O-])CC=CC=C(O)OO | 84.4 | 90.7 |
| O=C(O)CC=CCC1CC1 | OC(O)=CC=CCC1CC1 | 86.5 | 85.3 |